## Computed tautomeric equilibria (isolated molecules, 298.15 K, ±0.7 kcal/mol)

tautomer A: tautomer B; ΔH (A to B) (kcal/mol); ΔG (A to B) (kcal/mol)
OC(=NC1CCNC1)NC1CCCCC1: O=C(NC1CCCCC1)NC1CCNC1; -11.9; -12.5
OC(=NC1CCCCC1)NC1CCNC1: O=C(NC1CCCCC1)NC1CCNC1; -19.5; -19.2
CC(C)(C)COC(O)=NCN: CC(C)(C)COC(=O)NCN; -17.2; -18.0
C=C(O)ONCC#N: CC(=O)ONCC#N; -26.9; -27.5
NCC1CCC(O)=C(CO)C1: NCC1CCC(=O)C(CO)C1; -9.5; -9.4
NCC1CC=C(O)C(CO)C1: NCC1CCC(=O)C(CO)C1; -11.3; -11.4
CC(=O)OC(O)C=C(O)Cc1ccc(Cl)cc1: CC(=O)OC(O)CC(=O)Cc1ccc(Cl)cc1; -11.0; -11.2
CC(=O)OC(O)CC(O)=Cc1ccc(Cl)cc1: CC(=O)OC(O)CC(=O)Cc1ccc(Cl)cc1; -8.3; -8.1
C=C(O)OC(O)C=C(O)Cc1ccc(Cl)cc1: CC(=O)OC(O)CC(=O)Cc1ccc(Cl)cc1; -37.0; -37.7
C=C(O)OC(O)CC(O)=Cc1ccc(Cl)cc1: CC(=O)OC(O)CC(=O)Cc1ccc(Cl)cc1; -37.0; -37.7
COC(CCN=C(C)O)COC(C)=O: COC(CCNC(C)=O)COC(C)=O; -15.2; -14.2
C=C(O)OCC(CCNC(C)=O)OC: COC(CCNC(C)=O)COC(C)=O; -27.5; -27.5
C=C(O)NCCC(COC(C)=O)OC: COC(CCNC(C)=O)COC(C)=O; -26.6; -26.8
C=C(O)OCC(CCN=C(C)O)OC: COC(CCNC(C)=O)COC(C)=O; -42.4; -44.2
COCC(C)=C1C=CC=C(N=C(C)O)N1: COCC(C)c1cccc(NC(C)=O)n1; -34.6; -34.3
C=C(O)NC1=CC=CC(=C(C)COC)N1: COCC(C)c1cccc(NC(C)=O)n1; -48.8; -48.7
C=C(O)N=c1cccc(C(C)COC)[nH]1: COCC(C)c1cccc(NC(C)=O)n1; -33.5; -34.5
C=C(O)c1cocn1: CC(=O)c1cocn1; -10.8; -11.5
COC(=O)C1(C(=N)O)CNC(OC(F)(F)F)C1: COC(=O)C1(C(N)=O)CNC(OC(F)(F)F)C1; -13.3; -14.2
CN1CCC(C=O)C=C1O: CN1CCC(C=O)CC1=O; -21.6; -22.2
CN1CCC(=CO)C=C1O: CN1CCC(C=O)CC1=O; -25.5; -26.1
CN1CCC(=CO)CC1=O: CN1CCC(C=O)CC1=O; -7.2; -7.3
C=Cc1ccc2c(c1)OC(=NC(=C)O)C2: C=Cc1ccc2cc(NC(C)=O)oc2c1; -25.0; -25.7
C=Cc1ccc2cc(N=C(C)O)oc2c1: C=Cc1ccc2cc(NC(C)=O)oc2c1; -7.4; -8.2
C=Cc1ccc2cc(NC(=C)O)oc2c1: C=Cc1ccc2cc(NC(C)=O)oc2c1; -23.6; -24.0
C=Cc1ccc2c(c1)OC(=NC(C)=O)C2: C=Cc1ccc2cc(NC(C)=O)oc2c1; -7.4; -7.8